# Calculated conformers (isolated molecules, atoms numbered as in the SMILES, hydrogens last, from a machine-learned potential, ±0.4 kJ/mol)

## COC(=O)NC(=O)[C@H]1CC[C@@H](Cl)C1

conformer: shape, relative energy (kJ/mol)
1: C1-O2-C3-O4 0°; O2-C3-N5-C6 -180°; C3-N5-C6-O7 177°; N5-C6-C8-C9 170°, 0.00
2: C1-O2-C3-O4 0°; O2-C3-N5-C6 179°; C3-N5-C6-O7 -179°; N5-C6-C8-C9 75°, 0.39
3: C1-O2-C3-O4 0°; O2-C3-N5-C6 178°; C3-N5-C6-O7 -175°; N5-C6-C8-C9 75°, 0.85
4: C1-O2-C3-O4 -2°; O2-C3-N5-C6 -2°; C3-N5-C6-O7 178°; N5-C6-C8-C9 171°, 12.51

## COC(=O)NC(=O)[C@H]1CCCC[C@H]1OC(F)(F)F

1: C1-O2-C3-O4 0°; O2-C3-N5-C6 179°; C3-N5-C6-O7 178°; N5-C6-C8-C9 85°; C12-C13-O14-C15 -62°; C6 on C8 axial; O14 on C13 equatorial, 0.00
2: C1-O2-C3-O4 0°; O2-C3-N5-C6 3°; C3-N5-C6-O7 174°; N5-C6-C8-C9 163°; C12-C13-O14-C15 -109°; C6 on C8 equatorial; O14 on C13 axial, 2.22
3: C1-O2-C3-O4 0°; O2-C3-N5-C6 0°; C3-N5-C6-O7 0°; N5-C6-C8-C9 -171°; C12-C13-O14-C15 -110°; C6 on C8 axial; O14 on C13 equatorial; hydrogen bond N5-H···O14 1.96 Å, 7.85
4: C1-O2-C3-O4 0°; O2-C3-N5-C6 171°; C3-N5-C6-O7 1°; N5-C6-C8-C9 -55°; C12-C13-O14-C15 -101°; C6 on C8 equatorial; O14 on C13 axial; hydrogen bond N5-H···O14 2.26 Å, 9.06
5: C1-O2-C3-O4 0°; O2-C3-N5-C6 -178°; C3-N5-C6-O7 -2°; N5-C6-C8-C9 -172°; C12-C13-O14-C15 -63°; C6 on C8 axial; O14 on C13 equatorial; hydrogen bond N5-H···O14 1.96 Å, 11.22